Enthalpies of homolysis (calculated, isolated molecules, 298.15 K, machine-learned potential, ±1.9 kJ/mol)

NCc1csc(F)n1:

bond: radicals formed, enthalpy of homolysis (kJ/mol)
C-F: NCc1cs[c]n1 + fluorine atom ([F]), 514.8
C-H: NCc1[c]sc(F)n1 + hydrogen atom ([H]), 496.6
N-H: [NH]Cc1csc(F)n1 + hydrogen atom ([H]), 422.2
C-C: [CH2]N + Fc1n[c]cs1, 418.8
C-H: N[CH]c1csc(F)n1 + hydrogen atom ([H]), 332.6
C-N: amino radical ([NH2]) + [CH2]c1csc(F)n1, 309.0

NS(=O)(=O)c1nncs1:

C-H: NS(=O)(=O)c1nn[c]s1 + hydrogen atom ([H]), 478.9
N-H: [NH]S(=O)(=O)c1nncs1 + hydrogen atom ([H]), 456.1
C-S: N[S](=O)=O + [c]1nncs1, 339.3
N-S: amino radical ([NH2]) + O=[S](=O)c1nncs1, 338.8

C=Cc1cc(C)on1:

C-C: vinyl radical ([CH]=C) + Cc1c[c]no1, 508.0
C-H: C=Cc1[c]c(C)on1 + hydrogen atom ([H]), 505.8
C-C: C=Cc1c[c]on1 + methyl radical ([CH3]), 471.2
C-H: [CH]=Cc1cc(C)on1 + hydrogen atom ([H]), 466.9
C-H: C=[C]c1cc(C)on1 + hydrogen atom ([H]), 452.4
C-H: [CH2]c1cc(C=C)no1 + hydrogen atom ([H]), 377.5

N=C(CCl)CCN:

N-H: [NH]CCC(=N)CCl + hydrogen atom ([H]), 415.0
C-H: N=C(CCl)C[CH]N + hydrogen atom ([H]), 387.6
C-C: N=[C]CCl + [CH2]CN, 386.5
C-H: N=C([CH]CN)CCl + hydrogen atom ([H]), 385.8
N-H: [N]=C(CCl)CCN + hydrogen atom ([H]), 382.5
C-H: N=C([CH]Cl)CCN + hydrogen atom ([H]), 371.6
C-N: [CH2]CC(=N)CCl + amino radical ([NH2]), 362.2
C-C: N=[C]CCN + [CH2]Cl, 358.0
C-Cl: [CH2]C(=N)CCN + chlorine atom ([Cl]), 315.0
C-C: [CH2]C(=N)CCl + [CH2]N, 312.1

C1=C(c2ccncc2)C1:

C-C: [C]1=CC1 + [c]1ccncc1, 488.5
C-H: [c]1cnccc1C1=CC1 + hydrogen atom ([H]), 477.0
C-H: [C]1=C(c2ccncc2)C1 + hydrogen atom ([H]), 458.5
C-H: [c]1cc(C2=CC2)ccn1 + hydrogen atom ([H]), 449.5
C-H: [CH]1C=C1c1ccncc1 + hydrogen atom ([H]), 413.0

CCCCCCCF:

C-F: [CH2]CCCCCC + fluorine atom ([F]), 473.2
C-H: [CH2]CCCCCCF + hydrogen atom ([H]), 423.5
C-H: CCCCC[CH]CF + hydrogen atom ([H]), 419.1
C-H: CCCCCC[CH]F + hydrogen atom ([H]), 415.9
C-H: CCCC[CH]CCF + hydrogen atom ([H]), 414.3
C-H: CC[CH]CCCCF + hydrogen atom ([H]), 413.0
C-H: CCC[CH]CCCF + hydrogen atom ([H]), 412.7
C-H: C[CH]CCCCCF + hydrogen atom ([H]), 411.6
C-C: [CH2]CCCCC + [CH2]F, 383.4
C-C: [CH2]CCCC + [CH2]CF, 375.5
C-C: methyl radical ([CH3]) + [CH2]CCCCCF, 372.8
C-C: [CH2]CCC + [CH2]CCF, 371.2
C-C: [CH2]CC + [CH2]CCCF, 370.6
C-C: ethyl radical ([CH2]C) + [CH2]CCCCF, 369.0

COc1coc(S)n1:

C-H: COc1[c]oc(S)n1 + hydrogen atom ([H]), 497.7
C-O: methoxy radical (C[O]) + Sc1n[c]co1, 448.9
C-H: [CH2]Oc1coc(S)n1 + hydrogen atom ([H]), 411.2
C-S: COc1co[c]n1 + sulfanyl radical ([SH]), 391.6
S-H: COc1coc([S])n1 + hydrogen atom ([H]), 313.5
C-O: methyl radical ([CH3]) + [O]c1coc(S)n1, 241.5